Computed geometry (gas phase, Å, at the energy minimum):

**COC(=O)OCC[C@H]1CCCCN1, C9H17NO3**

Rotational constants (GHz): 1.590, 0.354, 0.346

30
C9H17NO3
C -3.9274 0.6746 2.6687
O -2.6342 0.0750 2.5454
C -1.6656 0.9463 2.2687
O -1.8110 2.1322 2.1218
O -0.5185 0.2766 2.1894
C 0.6259 1.0766 1.8317
C 0.6909 1.3316 0.3402
C 0.6226 0.0820 -0.5250
C 0.7240 0.4558 -1.9985
C 0.7189 -0.7810 -2.8885
C 1.8086 -1.7499 -2.4471
C 1.6548 -2.0660 -0.9699
N 1.7133 -0.8311 -0.1897
H -4.2063 1.1656 1.7404
H -3.9313 1.4030 3.4748
H -4.6035 -0.1430 2.8880
H 0.5889 2.0144 2.3810
H 1.4753 0.4952 2.1807
H -0.1226 2.0029 0.0622
H 1.6320 1.8486 0.1368
H -0.3540 -0.4051 -0.3665
H -0.1028 1.1205 -2.2565
H 1.6543 1.0107 -2.1467
H 0.8527 -0.4994 -3.9335
H -0.2541 -1.2755 -2.8126
H 2.7895 -1.2973 -2.6075
H 1.7672 -2.6714 -3.0292
H 0.7027 -2.5976 -0.8170
H 2.4577 -2.7207 -0.6324
H 1.6518 -1.0736 0.7908

**COC(=O)OCCc1c(CN(C(=O)O)c2nnn[nH]2)n[nH]c1CO, C11H15N7O6**

Rotational constants (GHz): 0.341, 0.166, 0.150

39
C11H15N7O6
C 0.6064 2.5762 3.1090
O -0.5176 1.7739 2.7290
C -0.2952 0.4652 2.8028
O 0.7305 -0.0520 3.1666
O -1.4082 -0.1572 2.4135
C -1.2862 -1.5738 2.2087
C -1.0160 -1.8483 0.7338
C 0.1527 -1.0655 0.2269
C 0.1317 0.1959 -0.4020
C -1.0456 1.0216 -0.8109
N -1.5017 0.7650 -2.1805
C -2.6872 0.0256 -2.3681
O -3.2583 -0.4605 -1.4271
O -3.1134 -0.0960 -3.6117
C -0.7468 1.2424 -3.2192
N -1.1064 1.3141 -4.4855
N -0.0410 1.8457 -5.1447
N 0.9187 2.0958 -4.3340
N 0.4943 1.7304 -3.1001
N 1.3661 0.6546 -0.6298
N 2.1730 -0.2983 -0.1400
C 1.4988 -1.3362 0.3866
C 2.2137 -2.4353 1.0883
O 3.5657 -2.4018 0.6550
H 1.4329 2.4074 2.4233
H 0.2604 3.6010 3.0460
H 0.9185 2.3365 4.1213
H -0.4926 -1.9537 2.8474
H -2.2397 -1.9952 2.5142
H -0.8458 -2.9204 0.6127
H -1.9026 -1.5944 0.1538
H -1.8919 0.8246 -0.1613
H -0.7878 2.0782 -0.7333
H -2.5454 0.3999 -4.2467
H 1.1214 1.6632 -2.2988
H 3.1721 -0.2179 -0.2035
H 2.1427 -2.2659 2.1663
H 1.7419 -3.3925 0.8525
H 4.0879 -2.9521 1.2394

**COC(=O)OCCc1cccnc1, C9H11NO3**

Rotational constants (GHz): 2.894, 0.304, 0.283

24
C9H11NO3
C -2.2306 3.0651 -3.0159
O -2.5871 2.1117 -2.0094
C -1.5901 1.3044 -1.6592
O -0.4713 1.3345 -2.1047
O -2.0464 0.4597 -0.7356
C -1.0638 -0.4544 -0.2253
C -0.2057 0.2045 0.8427
C 0.8147 -0.7664 1.3626
C 2.0360 -0.9508 0.7201
C 2.9263 -1.8899 1.2197
C 2.5620 -2.6200 2.3450
N 1.3972 -2.4638 2.9777
C 0.5561 -1.5533 2.4835
H -1.4197 3.6983 -2.6670
H -3.1267 3.6492 -3.1873
H -1.9242 2.5564 -3.9257
H -1.6396 -1.2763 0.1918
H -0.4484 -0.8188 -1.0453
H -0.8497 0.5512 1.6512
H 0.2911 1.0708 0.4071
H 2.2825 -0.3608 -0.1536
H 3.8856 -2.0554 0.7514
H 3.2330 -3.3607 2.7598
H -0.3811 -1.4352 3.0165

**COC(=O)OCCc1nnn[nH]1, C5H8N4O3**

Rotational constants (GHz): 1.732, 0.593, 0.491

20
C5H8N4O3
C 3.0754 0.2558 -1.6177
O 2.0806 1.0972 -1.0133
C 0.8653 0.5833 -1.0081
O 0.5525 -0.4851 -1.4852
O 0.0527 1.4310 -0.3858
C -1.3507 1.1155 -0.3864
C -1.8259 0.7417 1.0016
C -1.3684 -0.5840 1.5085
N -1.5617 -1.0311 2.7303
N -1.0279 -2.2798 2.7592
N -0.5254 -2.5945 1.6149
N -0.7389 -1.5392 0.8093
H 4.0031 0.8069 -1.5281
H 2.8306 0.0771 -2.6603
H 3.1367 -0.6905 -1.0885
H -1.5434 0.3319 -1.1155
H -1.8479 2.0273 -0.7050
H -2.9173 0.7409 0.9898
H -1.5208 1.5066 1.7141
H -0.3687 -1.5110 -0.1338

**COC(=O)OCCc1nnncc1C, C8H11N3O3**

Rotational constants (GHz): 1.455, 0.404, 0.354

25
C8H11N3O3
C 1.7230 -0.8079 3.3221
O 1.6115 -1.0476 1.9139
C 1.6869 0.0562 1.1740
O 1.8071 1.1775 1.5943
O 1.5921 -0.3007 -0.1063
C 1.6017 0.7954 -1.0379
C 0.2233 1.4243 -1.1518
C -0.7741 0.4559 -1.7145
N -0.7246 0.3227 -3.0477
N -1.5241 -0.5141 -3.6794
N -2.4073 -1.2406 -3.0183
C -2.4780 -1.1277 -1.6916
C -1.6688 -0.2849 -0.9486
C -1.7670 -0.2135 0.5430
H 2.6825 -0.3534 3.5520
H 1.6399 -1.7836 3.7853
H 0.9246 -0.1516 3.6578
H 1.8979 0.3513 -1.9837
H 2.3349 1.5312 -0.7188
H 0.2995 2.2683 -1.8367
H -0.0828 1.7978 -0.1766
H -3.2242 -1.7516 -1.2158
H -2.6534 -0.7417 0.8882
H -0.8966 -0.6784 1.0058
H -1.8239 0.8165 0.8912

**COC(=O)OCOC(=O)Sc1nnc(S(N)(=O)=O)n1C#N, C7H7N5O7S2**

Rotational constants (GHz): 0.374, 0.274, 0.190

28
C7H7N5O7S2
C -0.7590 -2.0950 2.4059
O -0.9177 -2.5397 1.0445
C -0.1154 -1.9695 0.1848
O 0.7831 -1.1951 0.4251
O -0.4422 -2.3890 -1.0498
C 0.3359 -1.8364 -2.0818
O 0.0164 -0.4617 -2.2497
C -0.9763 -0.1767 -3.1138
O -1.5232 -0.9334 -3.8534
S -1.4111 1.5554 -3.0679
C -0.3897 2.0892 -1.7619
N 0.6563 2.8591 -1.8594
N 1.1859 3.0114 -0.5918
C 0.4483 2.3330 0.2354
S 0.8131 2.0668 1.9562
N 1.9953 0.9780 1.9669
O 1.3256 3.2845 2.4598
O -0.3576 1.4371 2.4632
N -0.5972 1.7343 -0.4359
C -1.5600 0.9029 0.0082
N -2.4020 0.1668 0.3052
H -0.9017 -1.0199 2.4636
H 0.2274 -2.3677 2.7706
H -1.5296 -2.6159 2.9594
H 0.0891 -2.3960 -2.9756
H 1.3898 -1.8567 -1.8310
H 2.8861 1.3476 1.6677
H 1.7305 0.0866 1.5555